Reaction enthalpies from bond strengths, calculated (gas phase, 298.15 K, bond dissociation enthalpies in kcal/mol, from a machine-learned potential, ±0.6 kcal/mol):

Cc1nc2ccc([N+](=O)[O-])cc2[nH]1 + Cl → Cc1nc2c(Cl)cc([N+](=O)[O-])cc2[nH]1 + [H][H]: ΔH 17.0 kcal/mol
  broken: C-H in Cc1nc2ccc([N+](=O)[O-])cc2[nH]1 115.3, Cl-H in Cl 103.0
  formed: C-Cl in Cc1nc2c(Cl)cc([N+](=O)[O-])cc2[nH]1 97.2, H-H in [H][H] 104.1

Clc1ncccc1Cc1ccccc1 + ClCl → Clc1ncccc1C(Cl)c1ccccc1 + Cl: ΔH -27.0 kcal/mol
  broken: C-H in Clc1ncccc1Cc1ccccc1 84.2, Cl-Cl in ClCl 57.8
  formed: C-Cl in Clc1ncccc1C(Cl)c1ccccc1 66.0, H-Cl in Cl 103.0